# Calculated conformers (isolated molecules, atoms numbered as in the SMILES, hydrogens last, from a machine-learned potential, ±0.4 kJ/mol)

## CC[C@H]1CC[C@@H](COC)C1=O

| conformer | shape | ΔE (kJ/mol) |
| --- | --- | --- |
| 1 | C1-C2-C3-C4 176°; C5-C6-C7-O8 55°; C6-C7-O8-C9 174° | 0.0 |
| 2 | C1-C2-C3-C4 -57°; C5-C6-C7-O8 54°; C6-C7-O8-C9 175° | 0.1 |
| 3 | C1-C2-C3-C4 71°; C5-C6-C7-O8 54°; C6-C7-O8-C9 172° | 0.9 |
| 4 | C1-C2-C3-C4 66°; C5-C6-C7-O8 -66°; C6-C7-O8-C9 179° | 2.7 |
| 5 | C1-C2-C3-C4 -55°; C5-C6-C7-O8 -64°; C6-C7-O8-C9 180° | 4.7 |

## CC[Si](C)(C)[C@H]1[C@@]2(F)CCN[C@@]12F

| conformer | shape | ΔE (kJ/mol) |
| --- | --- | --- |
| 1 | C1-C2-Si3-C4 177°; C2-Si3-C6-C7 179° | 0.0 |
| 2 | C1-C2-Si3-C4 62°; C2-Si3-C6-C7 76° | 0.5 |
| 3 | C1-C2-Si3-C4 57°; C2-Si3-C6-C7 179° | 1.6 |
| 4 | C1-C2-Si3-C4 -160°; C2-Si3-C6-C7 -79° | 7.2 |
| 5 | C1-C2-Si3-C4 -62°; C2-Si3-C6-C7 61° | 11.2 |

## C=C[C@H](C[N+](=O)[O-])C(=O)NCS(C)(=O)=O

| conformer | shape | ΔE (kJ/mol) |
| --- | --- | --- |
| 1 | C1-C2-C3-C4 -123°; C2-C3-C4-N5 -63°; C3-C4-N5-O6 170°; C2-C3-C8-O9 159°; C3-C8-N10-C11 178° | 0.0 |
| 2 | C1-C2-C3-C4 -123°; C2-C3-C4-N5 178°; C3-C4-N5-O6 -5°; C2-C3-C8-O9 81°; C3-C8-N10-C11 174° | 6.6 |
| 3 | C1-C2-C3-C4 -119°; C2-C3-C4-N5 64°; C3-C4-N5-O6 -125°; C2-C3-C8-O9 148°; C3-C8-N10-C11 -173° | 6.9 |
| 4 | C1-C2-C3-C4 9°; C2-C3-C4-N5 175°; C3-C4-N5-O6 -8°; C2-C3-C8-O9 95°; C3-C8-N10-C11 168° | 10.5 |